## Geometry (computed, isolated molecules, Å, at the energy minimum)

36
C10H19N2O4P
H 1.1883 1.7839 -2.6527
C 0.8251 1.2235 0.0707
O 1.1003 -0.6515 -1.4304
O 2.9395 -0.3507 1.5220
H -0.8044 1.2450 -1.3170
C 0.9488 -0.2933 -0.0826
H 2.7912 0.5427 -1.7080
C -2.3005 -1.2491 2.4782
O 1.4123 1.8267 0.9456
H -2.6749 -0.2489 -1.1453
H 2.6371 0.5410 1.7423
H -3.2928 -0.9401 2.8056
C 2.4383 -0.4749 -1.8875
C 0.7210 2.5559 -2.0472
N 0.6712 -1.1953 1.8111
H -1.6149 -1.1453 3.3164
H 2.2288 -1.9349 0.5425
C -0.5428 -2.3417 -0.0505
H -2.3377 -2.2926 2.1625
H -3.9337 -0.1497 0.0777
C -0.0954 1.9643 -0.9033
H 0.6046 -2.1181 2.2296
C 1.8608 -0.9942 0.9606
H 2.4284 -0.6734 -2.9545
H -0.9011 -2.2674 -1.0863
H -0.1816 3.6837 0.1560
H -1.3648 2.6400 0.5232
H -3.1402 -1.6995 -0.2283
N -0.8392 3.0288 -0.2521
H 1.4963 3.2130 -1.6511
O -0.4748 -3.4083 0.5180
H 0.0576 3.1452 -2.6760
H 3.1150 -1.1695 -1.3904
C -0.2096 -1.0452 0.6403
P -1.7728 -0.1275 1.1300
C -2.9834 -0.6227 -0.1691
SMILES: CO[C@]1(C(=O)[C@H](C)N)[C@@H](O)N[C@@]1(C=O)P(C)C